Reaction enthalpies from bond strengths (computed, gas phase, 298.15 K, bond dissociation enthalpies in kcal/mol, machine-learned potential, ±0.6 kcal/mol):

CS(=O)(=O)C(O)C(=O)OCCl + chloromethane, CCl → methanol, CO + CS(=O)(=O)C(Cl)C(=O)OCCl; broken O-C in CS(=O)(=O)C(O)C(=O)OCCl 93.1, C-Cl in chloromethane, CCl 83.6; formed O-C in methanol, CO 91.8, C-Cl in CS(=O)(=O)C(Cl)C(=O)OCCl 76.4; ΔH 176.7 - 168.2 = 8.5 kcal/mol

CS(=O)(=O)C(O)C(=O)OCF + hydrogen, [H][H] → COC(=O)C(O)S(C)(=O)=O + hydrogen fluoride, F; broken C-F in CS(=O)(=O)C(O)C(=O)OCF 115.1, H-H in hydrogen, [H][H] 104.1; formed C-H in COC(=O)C(O)S(C)(=O)=O 100.8, F-H in hydrogen fluoride, F 136.3; ΔH 219.2 - 237.1 = -17.9 kcal/mol

CS(=O)(=O)COC(=O)C(O)C(F)(F)F + hydrogen, [H][H] → CS(=O)(=O)COC=O + OCC(F)(F)F; broken C-C in CS(=O)(=O)COC(=O)C(O)C(F)(F)F 87.1, H-H in hydrogen, [H][H] 104.1; formed C-H in CS(=O)(=O)COC=O 99.7, C-H in OCC(F)(F)F 96.6; ΔH 191.2 - 196.3 = -5.1 kcal/mol